Calculated forces (±0.009 eV/Å), one bond to hydrogen stretched or pressed. Atoms in the order of the SMILES, hydrogens last

molecule                                 bond     relaxed length (Å)  length (Å)  force on H, away from its neighbour (eV/Å)  energy above the relaxed shape (eV)
C[Si](C)(C)[C@@H](Nc1ccc(C#N)cc1)C(=O)O  O17–H33  0.966               0.850       8.775                                       0.444